Reaction enthalpies from bond strengths (computed, gas phase, 298.15 K, bond dissociation enthalpies in kJ/mol, from a machine-learned potential, ±2 kJ/mol):

CCOCC1CCCN1CC + F (hydrogen fluoride) → CF (fluoromethane) + CCN1CCCC1COC; broken C-C in CCOCC1CCCN1CC 360.5, F-H in F (hydrogen fluoride) 570.3; formed C-F in CF (fluoromethane) 461.5, C-H in CCN1CCCC1COC 401.0; ΔH 930.8 - 862.5 = 68.3 kJ/mol